# Geometry (computed, isolated molecules, Å, at the energy minimum)

## CC[C@H]1CN[C@H](C(C)=O)C1, C8H15NO

Rotational constants (GHz): 2.789, 0.713, 0.668

25
CC[C@H]1CN[C@H](C(C)=O)C1
H -1.030 2.810 -2.046
O 0.409 -0.300 2.946
H -0.009 -1.416 -1.181
H -1.754 1.747 0.109
C 0.015 2.572 -2.245
H 2.000 -2.285 3.030
H 1.551 -2.853 1.395
C -0.517 -1.165 0.923
H 0.638 1.260 0.101
H 0.231 2.860 -3.273
H -0.971 -2.153 0.804
H 1.336 0.876 -2.276
H -0.323 0.490 -2.684
H -1.307 0.413 1.870
C 1.179 -2.470 2.344
C 0.297 1.093 -2.015
C 0.333 -0.823 -0.331
H 0.527 -3.235 2.770
H 0.628 3.190 -1.589
N -1.537 -0.126 1.042
C -1.424 0.739 -0.136
H -2.070 0.361 -0.935
H 1.395 -1.023 -0.194
C 0.368 -1.217 2.155
C 0.035 0.655 -0.585

## CC[C@H]1CN[C@@H](C(C)=O)C1, C8H15NO

Rotational constants (GHz): 2.444, 0.767, 0.646

25
CC[C@H]1CN[C@@H](C(C)=O)C1
H -1.455 -1.666 0.391
C 0.912 0.523 -3.212
C -0.683 1.802 2.534
H 0.876 1.294 -0.044
H 0.715 1.455 -2.682
N 0.554 -1.964 -0.294
H -0.497 2.472 1.694
C 0.904 -0.710 -0.957
C -0.047 -0.268 1.214
H -1.347 -0.208 2.914
H -0.349 -2.402 1.564
H -2.026 0.501 1.462
O -0.256 -1.526 -2.876
C 0.245 0.411 -0.125
H -0.704 0.712 -0.579
H 0.418 0.528 -4.178
C 0.445 -0.658 -2.402
H -1.448 2.259 3.159
H 0.235 1.740 3.119
H 1.991 -0.572 -0.961
C -1.109 0.421 2.053
C -0.420 -1.670 0.760
H 0.168 -2.597 -0.983
H 0.885 -0.330 1.785
H 1.991 0.454 -3.355

## C1CCCC(OCC2CC2)CC1, C11H20O

Rotational constants (GHz): 2.023, 0.415, 0.396

32
C1CCCC(OCC2CC2)CC1
H -0.196 -1.877 -1.076
C 2.516 0.058 -0.928
O -0.794 0.056 0.912
H 1.630 -0.737 -2.700
H 3.042 0.878 -1.420
H 2.689 -2.831 -0.763
C 0.613 -0.149 0.820
H 1.299 1.645 -0.131
H 3.294 -1.226 -2.467
C 0.618 -2.356 -0.526
H 1.076 0.254 1.732
H 1.832 -1.872 1.178
C 1.186 0.591 -0.391
C -2.631 1.458 1.415
H 3.161 -0.264 -0.105
H -0.605 1.753 2.061
H 0.296 -3.382 -0.338
C -3.537 1.529 0.223
H -4.484 1.015 0.271
H -4.160 3.040 1.733
H 0.438 0.547 -1.187
H -3.065 1.527 -0.748
H 1.737 -3.099 -2.207
C 1.886 -2.407 -1.375
C 0.823 -1.657 0.817
H -0.902 2.049 0.340
H 0.134 -2.056 1.561
C -3.345 2.740 1.093
C 2.347 -1.070 -1.944
H -2.987 0.897 2.268
H -2.755 3.555 0.699
C -1.156 1.394 1.181

## C=CCOC(=O)CO[N+](=O)[O-], C5H7NO5

Rotational constants (GHz): 2.583, 0.548, 0.503

18
C=CCOC(=O)CO[N+](=O)[O-]
C 1.793 -2.823 0.594
C -0.713 0.509 -0.448
C -0.508 1.931 -0.928
O 0.070 2.493 1.464
C 0.029 -1.704 -0.734
H 0.390 -1.494 1.425
H -0.831 2.014 -1.963
N -0.961 3.009 1.117
C 0.758 -1.988 0.535
H 2.291 -3.037 1.528
H -1.026 -1.956 -0.651
O 0.129 -0.302 -1.091
O -1.733 3.680 1.732
H 0.541 2.205 -0.853
O -1.346 2.841 -0.235
O -1.523 0.174 0.371
H 0.476 -2.233 -1.570
H 2.163 -3.321 -0.293

## CO/C(CN)=N/Cc1ccc(OC)cc1, C11H16N2O2

Rotational constants (GHz): 1.270, 0.299, 0.291

31
CO/C(CN)=N/Cc1ccc(OC)cc1
C 2.706 3.181 1.393
H -1.990 -2.340 -1.529
C 0.704 -0.992 0.042
H 0.301 -1.601 -1.969
C -3.995 -2.752 -0.093
H -3.551 -3.663 -0.498
H 1.062 0.951 -2.112
H -4.942 -2.990 0.379
C 2.106 -0.509 -0.235
H 2.219 2.611 2.181
C -1.401 -1.943 -0.717
H 1.207 2.704 -2.133
N -0.496 1.971 -1.188
C 0.161 -0.890 1.329
H 2.715 4.239 1.632
H -4.161 -2.039 -0.902
H 2.825 -1.169 0.250
H -0.638 2.789 -0.610
N 2.344 0.833 0.294
O 1.974 3.073 0.175
O -3.182 -2.196 0.922
C -0.091 -1.521 -0.962
H -1.557 -1.222 2.581
H 2.299 -0.567 -1.310
C -1.132 -1.300 1.591
C 1.819 1.820 -0.306
C 0.922 1.851 -1.520
H 0.763 -0.472 2.125
H -0.786 1.168 -0.642
C -1.923 -1.829 0.565
H 3.718 2.804 1.266